Deprotonation enthalpies, calculated (isolated molecules, 298.15 K, ±0.02 eV):

CCCCCC(N)=O

| ion formed | atom | deprotonation enthalpy (eV) |
| --- | --- | --- |
| CCCCCC([NH-])=O | N | 15.613 |
| CCCC[CH-]C(N)=O | C | 16.208 |

NCC1CCCCS1

| ion formed | atom | deprotonation enthalpy (eV) |
| --- | --- | --- |
| [NH-]CC1CCCCS1 | N | 16.931 |

N#Cc1cnccc1S

| ion formed | atom | deprotonation enthalpy (eV) |
| --- | --- | --- |
| N#Cc1cnccc1[S-] | S | 13.930 |

CP(C)CC(=O)Br

| ion formed | atom | deprotonation enthalpy (eV) |
| --- | --- | --- |
| CP(C)[CH-]C(=O)Br | C | 14.551 |

CC(=O)C(O)Cl

| ion formed | atom | deprotonation enthalpy (eV) |
| --- | --- | --- |
| [CH2-]C(=O)C(O)Cl | C | 15.088 |
| CC(=O)[C-](O)Cl | C | 15.576 |